Computed reaction enthalpies from bond strengths (gas phase, 298.15 K, bond dissociation enthalpies in kcal/mol, machine-learned potential, ±0.5 kcal/mol)

CCCC=CCC=O + ammonia (N) → formamide (NC=O) + CC=CCCC
Broken: C-C in CCCC=CCC=O 68.5, N-H in ammonia (N) 107.2
Formed: C-N in formamide (NC=O) 99.4, C-H in CC=CCCC 87.2
ΔH = 175.7 - 186.6 = -10.9 kcal/mol

CCCC=CCC=[N+]=[N-] + methane (C) → CCC=[N+]=[N-] + C=CCCC
Broken: C-C in CCCC=CCC=[N+]=[N-] 82.8, C-H in methane (C) 104.7
Formed: C-C in CCC=[N+]=[N-] 71.2, C-H in C=CCCC 111.1
ΔH = 187.5 - 182.3 = 5.2 kcal/mol